## Effects of one substituent, computed (gas phase, 298.15 K, ±0.03 eV)

### Bond dissociation enthalpy

substituent: molecule, product, bond dissociation enthalpy (eV)
methylsulfonyl: CS(=O)(=O)c1cccc(NC(=O)CCl)c1, CS(=O)(=O)c1cccc(N[C]=O)c1 + [CH2]Cl, 3.711
tert-butyl: CC(C)(C)c1cccc(NC(=O)CCl)c1, CC(C)(C)c1cccc(N[C]=O)c1 + [CH2]Cl, 3.693
formyl: O=Cc1cccc(NC(=O)CCl)c1, O=[C]Nc1cccc(C=O)c1 + [CH2]Cl, 3.705
acetyl: CC(=O)c1cccc(NC(=O)CCl)c1, CC(=O)c1cccc(N[C]=O)c1 + [CH2]Cl, 3.699
phenyl: O=C(CCl)Nc1cccc(-c2ccccc2)c1, O=[C]Nc1cccc(-c2ccccc2)c1 + [CH2]Cl, 3.698
nitro: O=C(CCl)Nc1cccc([N+](=O)[O-])c1, O=[C]Nc1cccc([N+](=O)[O-])c1 + [CH2]Cl, 3.717
dimethylamino: CN(C)c1cccc(NC(=O)CCl)c1, CN(C)c1cccc(N[C]=O)c1 + [CH2]Cl, 3.688
methoxycarbonyl: COC(=O)c1cccc(NC(=O)CCl)c1, COC(=O)c1cccc(N[C]=O)c1 + [CH2]Cl, 3.701
methoxy: COc1cccc(NC(=O)CCl)c1, COc1cccc(N[C]=O)c1 + [CH2]Cl, 3.698
isopropyl: CC(C)c1cccc(NC(=O)CCl)c1, CC(C)c1cccc(N[C]=O)c1 + [CH2]Cl, 3.693
cyclopropyl: O=C(CCl)Nc1cccc(C2CC2)c1, O=[C]Nc1cccc(C2CC2)c1 + [CH2]Cl, 3.695
hydroxymethyl: O=C(CCl)Nc1cccc(CO)c1, O=[C]Nc1cccc(CO)c1 + [CH2]Cl, 3.696

### Hydrolysis of the C(=O)-N bond with O

substituent: molecule, product, reaction enthalpy (eV)
nitro: CC(=O)C(NC(=O)c1ccccc1)[N+](=O)[O-], CC(=O)C(N)[N+](=O)[O-] + O=C(O)c1ccccc1, 0.108
acetyl: CC(=O)C(NC(=O)c1ccccc1)C(C)=O, CC(=O)C(N)C(C)=O + O=C(O)c1ccccc1, 0.292
methylsulfonyl: CC(=O)C(NC(=O)c1ccccc1)S(C)(=O)=O, CC(=O)C(N)S(C)(=O)=O + O=C(O)c1ccccc1, 0.217
mercapto: CC(=O)C(S)NC(=O)c1ccccc1, CC(=O)C(N)S + O=C(O)c1ccccc1, 0.114
vinyl: C=CC(NC(=O)c1ccccc1)C(C)=O, C=CC(N)C(C)=O + O=C(O)c1ccccc1, 0.196
hydroxy: CC(=O)C(O)NC(=O)c1ccccc1, CC(=O)C(N)O + O=C(O)c1ccccc1, 0.195
bromo: CC(=O)C(Br)NC(=O)c1ccccc1, CC(=O)C(N)Br + O=C(O)c1ccccc1, 0.072
amino: CC(=O)C(N)NC(=O)c1ccccc1, CC(=O)C(N)N + O=C(O)c1ccccc1, 0.328
methoxycarbonyl: COC(=O)C(NC(=O)c1ccccc1)C(C)=O, COC(=O)C(N)C(C)=O + O=C(O)c1ccccc1, 0.250
aminomethyl: CC(=O)C(CN)NC(=O)c1ccccc1, CC(=O)C(N)CN + O=C(O)c1ccccc1, 0.280
methyl: CC(=O)C(C)NC(=O)c1ccccc1, CC(=O)C(C)N + O=C(O)c1ccccc1, 0.306
fluoro: CC(=O)C(F)NC(=O)c1ccccc1, CC(=O)C(N)F + O=C(O)c1ccccc1, 0.120